Bond lengths and angles (computed, isolated molecules, atoms numbered as in the SMILES, hydrogens last)

**COC(=O)[C@@H]1[C@@H](C)NC[C@]1(CC1CCCC1)S(N)(=O)=O**

bond: length (Å)
C1-O2: 1.435
O2-C3: 1.332
C3=O4: 1.210
C3-C5: 1.508
C5-C6: 1.532
C6-C7: 1.511
C6-N8: 1.462
N8-C9: 1.462
C9-C10: 1.561
C10-C11: 1.541
C11-C12: 1.523
C12-C13: 1.530
C13-C14: 1.533
C14-C15: 1.549
C15-C16: 1.538
C10-S17: 1.800
S17-N18: 1.635
S17=O19: 1.431
S17=O20: 1.433
C10-C5: 1.562
C16-C12: 1.529

angle: value (degrees)
C1-O2-C3: 114.5
O2-C3-O4: 123.5
O2-C3-C5: 111.3
O4-C3-C5: 125.1
C3-C5-C6: 115.5
C3-C5-C10: 116.6
C6-C5-C10: 104.7
C5-C6-C7: 113.7
C5-C6-N8: 103.7
C7-C6-N8: 112.1
C6-N8-C9: 105.5
N8-C9-C10: 107.9
C9-C10-C11: 115.2
C9-C10-S17: 109.7

**COC(=O)[C@@H]1[C@H](C)NC[C@]1(CC1CCCC1)S(N)(=O)=O**

bond: length (Å)
C1-O2: 1.434
O2-C3: 1.331
C3=O4: 1.213
C3-C5: 1.509
C5-C6: 1.559
C6-C7: 1.514
C6-N8: 1.458
N8-C9: 1.455
C9-C10: 1.557
C10-C11: 1.543
C11-C12: 1.531
C12-C13: 1.533
C13-C14: 1.527
C14-C15: 1.536
C15-C16: 1.544
C10-S17: 1.812
S17-N18: 1.639
S17=O19: 1.431
S17=O20: 1.434
C10-C5: 1.560
C16-C12: 1.543

angle: value (degrees)
C1-O2-C3: 114.6
O2-C3-O4: 123.0
O2-C3-C5: 111.2
O4-C3-C5: 125.8
C3-C5-C6: 111.0
C3-C5-C10: 117.3
C6-C5-C10: 102.2
C5-C6-C7: 116.6
C5-C6-N8: 105.7
C7-C6-N8: 113.0
C6-N8-C9: 103.7
N8-C9-C10: 107.2
C9-C10-C11: 113.5
C9-C10-S17: 109.2